**Isomers, computed (gas phase, 298.15 K)**

C11H15NOS (±1 kJ/mol)

isomer,relative enthalpy (kJ/mol)
CN(c1ccccc1)[C@@H]1CCS[C@H]1O,3
CN(c1ccccc1)[C@@H]1CCS[C@@H]1O,0

C7H6F6O (±3 kJ/mol)

isomer,relative enthalpy (kJ/mol)
C=C(CO/C=C/C(F)(F)F)C(F)(F)F,105
C=CO[C@@H](/C=C/C(F)(F)F)C(F)(F)F,112
O=C(/C=C/CC(F)(F)F)CC(F)(F)F,0

C5H9F3O (±1.7 kJ/mol)

isomer,relative enthalpy (kJ/mol)
OCCCCC(F)(F)F,14
CO[C@@H](C)CC(F)(F)F,48
CCCOCC(F)(F)F,59
CC[C@@H](O)CC(F)(F)F,0

C3H8BNO2 (±0.7 kJ/mol)

isomer,relative enthalpy (kJ/mol)
C[C@@H]1N[C@H]1B(O)O,0
C[C@@H]1N[C@@H]1B(O)O,1